## Isomers (computed, isolated molecules, 298.15 K)

### C12H16O3 (±0.011 eV)

isomer	enthalpy above the lowest of these (eV)
COc1ccc(/C=C\OCCCO)cc1	0.000
COc1ccc(/C=C/OCCCO)cc1	0.054

### C14H24N2O (±0.012 eV)

isomer	enthalpy above the lowest of these (eV)
CN(C)[C@@H]1[C@@H](CN)[C@@]1(C)C#C[C@@H]1CCCOC1	0.000
CN(C)[C@@H]1[C@@H](CN)[C@]1(C)C#C[C@@H]1CCCOC1	0.107
CN(C)[C@@H]1[C@H](CN)[C@@]1(C)C#C[C@H]1CCCOC1	0.108
CN(C)[C@@H]1[C@H](CN)[C@@]1(C)C#C[C@@H]1CCCOC1	0.114

### C7H13BrN2O2S (±0.02 eV)

isomer	enthalpy above the lowest of these (eV)
COC(=O)[C@@H]1C[C@@H](Br)CS[C@H]1NN	0.000
CN(C)[C@@H]1C[C@H]([N+](=O)[O-])[C@@H](Br)CS1	2.301

### C5H6N2O (±0.016 eV)

isomer	enthalpy above the lowest of these (eV)
C/C(=C\C#N)C(N)=O	0.000
N#CC(=C=O)CCN	1.208
ONc1ccccn1	1.469
O/N=C\c1ccc[nH]1	1.533
COc1ccnnc1	1.570
N/N=C\c1ccco1	1.712